Vibrations, calculated (gas phase, harmonic)

CC(=O)CC#[N+][O-], C4H5NO2:

Harmonic vibrations (cm^-1): 27, 48, 102, 159, 279, 411, 465, 482, 503, 532, 759, 834, 863, 1009, 1052, 1214, 1247, 1291, 1394, 1403, 1454, 1470, 1484, 1789, 2391, 3047, 3051, 3116, 3122, 3172
Zero-point energy: 2.366 eV
Entropy at 298.15 K (vibrations below 60 cm^-1 counted as 60): 370.1 J/(mol K)
Rotational constants (GHz): 6.979, 1.354, 1.178

CO[C@@H]1C[C@@H]1CC(C)=O, C7H12O2:

Harmonic vibrations (cm^-1): 17, 57, 94, 115, 146, 170, 241, 271, 334, 386, 454, 468, 573, 610, 784, 824, 827, 848, 878, 957, 998, 1023, 1056, 1087, 1108, 1132, 1163, 1165, 1190, 1198, 1224, 1260, 1269, 1343, 1393, 1404, 1437, 1452, 1475, 1480, 1487, 1498, 1507, 1523, 1774, 3013, 3025, 3044, 3068, 3080, 3114, 3124, 3143, 3145, 3164, 3182, 3239
Zero-point energy: 4.900 eV
Entropy at 298.15 K (vibrations below 60 cm^-1 counted as 60): 420.7 J/(mol K)
Rotational constants (GHz): 2.420, 1.119, 0.931

CO[C@@H]1C[C@H]1CC(C)=O, C7H12O2:

Harmonic vibrations (cm^-1): 25, 67, 91, 107, 128, 188, 224, 277, 347, 377, 442, 468, 509, 612, 784, 809, 829, 875, 925, 963, 1007, 1024, 1044, 1076, 1105, 1127, 1156, 1187, 1192, 1196, 1230, 1259, 1265, 1336, 1375, 1399, 1440, 1457, 1475, 1478, 1487, 1499, 1514, 1521, 1775, 3010, 3017, 3045, 3052, 3084, 3093, 3115, 3146, 3146, 3164, 3182, 3243
Zero-point energy: 4.895 eV
Entropy at 298.15 K (vibrations below 60 cm^-1 counted as 60): 422.5 J/(mol K)
Rotational constants (GHz): 2.753, 1.004, 0.785

CO[C@@H]1C[C@@H](N)N[C@H]2CCC[C@]21C(C)(C)CC(=O)O, C14H26N2O3:

Harmonic vibrations (cm^-1): 34, 56, 64, 75, 115, 134, 145, 157, 190, 204, 213, 239, 250, 262, 282, 289, 310, 319, 342, 352, 360, 371, 408, 417, 448, 452, 467, 497, 526, 549, 593, 623, 651, 694, 712, 745, 760, 779, 809, 836, 862, 880, 889, 907, 914, 928, 932, 954, 967, 973, 980, 1019, 1025, 1040, 1056, 1079, 1098, 1099, 1125, 1137, 1148, 1155, 1180, 1184, 1197, 1207, 1214, 1223, 1234, 1238, 1246, 1263, 1272, 1289, 1302, 1314, 1331, 1338, 1345, 1348, 1356, 1378, 1381, 1394, 1404, 1407, 1422, 1428, 1474, 1481, 1484, 1491, 1493, 1499, 1506, 1508, 1513, 1521, 1526, 1529, 1537, 1662, 1806, 2985, 2994, 2997, 3031, 3049, 3054, 3060, 3060, 3067, 3072, 3075, 3081, 3103, 3112, 3116, 3117, 3120, 3128, 3134, 3144, 3164, 3177, 3488, 3499, 3578, 3764
Zero-point energy: 10.972 eV
Entropy at 298.15 K (vibrations below 60 cm^-1 counted as 60): 579.0 J/(mol K)
Rotational constants (GHz): 0.623, 0.286, 0.230

CO[C@@H]1C[C@H](N)N[C@@H]2CCC[C@@]21C(C)(C)CC(=O)O, C14H26N2O3:

Harmonic vibrations (cm^-1): 63, 84, 93, 128, 133, 151, 166, 176, 192, 205, 213, 229, 236, 261, 289, 297, 301, 317, 330, 337, 344, 367, 394, 411, 439, 461, 478, 501, 518, 528, 548, 586, 607, 624, 652, 677, 705, 736, 816, 823, 856, 873, 893, 912, 922, 934, 949, 958, 970, 990, 1003, 1012, 1028, 1038, 1065, 1071, 1090, 1114, 1127, 1139, 1146, 1155, 1175, 1184, 1187, 1196, 1213, 1223, 1231, 1243, 1258, 1271, 1275, 1310, 1317, 1321, 1327, 1330, 1345, 1349, 1361, 1389, 1400, 1412, 1417, 1418, 1436, 1440, 1455, 1478, 1484, 1486, 1492, 1500, 1503, 1506, 1511, 1515, 1518, 1519, 1525, 1659, 1809, 3010, 3020, 3033, 3035, 3037, 3041, 3049, 3054, 3063, 3065, 3072, 3076, 3094, 3104, 3104, 3107, 3114, 3119, 3122, 3123, 3127, 3173, 3503, 3551, 3593, 3770
Zero-point energy: 10.961 eV
Entropy at 298.15 K (vibrations below 60 cm^-1 counted as 60): 567.4 J/(mol K)
Rotational constants (GHz): 0.561, 0.337, 0.280

CC(=O)C[C@@H](C)CS, C6H12OS:

Harmonic vibrations (cm^-1): 42, 71, 105, 118, 162, 197, 219, 244, 315, 381, 401, 428, 478, 601, 726, 785, 824, 857, 880, 950, 966, 983, 1000, 1121, 1132, 1164, 1187, 1228, 1270, 1286, 1336, 1365, 1393, 1411, 1413, 1457, 1474, 1476, 1487, 1504, 1514, 1772, 2702, 3015, 3028, 3044, 3044, 3053, 3062, 3100, 3108, 3114, 3131, 3163
Zero-point energy: 4.605 eV
Entropy at 298.15 K (vibrations below 60 cm^-1 counted as 60): 422.5 J/(mol K)
Rotational constants (GHz): 2.565, 0.879, 0.741